Reaction energies (computed, gas phase, 298.15 K, from a machine-learned potential, ±3 kJ/mol)

reaction: reaction enthalpy (kJ/mol); ΔG (kJ/mol)
O=C(C=C(O)O)C[N+](=O)[O-] + hydrogen, [H][H] = O=C(CC(O)O)C[N+](=O)[O-]: -37.3; -4.1
O=C(C=C(O)O)C[N+](=O)[O-] + water, O = O=[N+]([O-])CC(O)(O)C=C(O)O: 23.6; 72.5
O=C(C=C(O)O)C[N+](=O)[O-] + hydrogen, [H][H] = O=[N+]([O-])CC(O)C=C(O)O: -19.1; 17.1
O=C(C=C(O)O)C[N+](=O)[O-] + bromine, BrBr = O=C(C[N+](=O)[O-])C(Br)C(O)(O)Br: -22.4; 24.6
O=C1OC(S)CC1C(F)(F)F + methane, C = CC1CC(S)OC1=O + fluoroform, FC(F)F: 15.0; 7.7
O=C1OC(S)CC1C(F)(F)F + chlorine, ClCl = O=C1OC(S)CC1(Cl)C(F)(F)F + hydrogen chloride, Cl: -94.8; -91.2
O=C1OC(S)CC1C(F)(F)F + chlorine, ClCl = O=C1OC(S)(Cl)CC1C(F)(F)F + hydrogen chloride, Cl: -115.6; -112.4
COC(=O)CNS(=O)(=O)c1cccc(OC)c1 + chlorine, ClCl = COC(=O)C(Cl)NS(=O)(=O)c1cccc(OC)c1 + hydrogen chloride, Cl: -107.9; -104.7
COC(=O)CNS(=O)(=O)c1cccc(OC)c1 + chlorine, ClCl = COC(=O)CNS(=O)(=O)c1cccc(OCCl)c1 + hydrogen chloride, Cl: -119.5; -116.3
COC(=O)CNS(=O)(=O)c1cccc(OC)c1 + methane, C = CCNS(=O)(=O)c1cccc(OC)c1 + methyl formate, COC=O: 38.8; 25.5
COC(=O)CNS(=O)(=O)c1cccc(OC)c1 + chlorine, ClCl = COC(=O)CNS(=O)(=O)c1ccc(Cl)c(OC)c1 + hydrogen chloride, Cl: -105.7; -106.0
COC(C)=NCc1ccc(F)cc1 + methane, C = ethane, CC + COC=NCc1ccc(F)cc1: 29.8; 26.2
COC(C)=NCc1ccc(F)cc1 + chlorine, ClCl = COC(C)=NCc1ccc(F)cc1Cl + hydrogen chloride, Cl: -126.5; -123.8
COC(C)=NCc1ccc(F)cc1 + hydrogen, [H][H] = COC(C)NCc1ccc(F)cc1: -57.5; -20.5
COC(C)=NCc1ccc(F)cc1 + nitric acid, O[N+](=O)[O-] = COC(C)=NCc1ccc(F)c([N+](=O)[O-])c1 + water, O: -99.8; -92.8